# Tautomers (calculated, isolated molecules, 298.15 K, from a machine-learned potential, ±0.5 kcal/mol)

tautomer A	tautomer B	ΔH (A to B) (kcal/mol)	ΔG (A to B) (kcal/mol)	B at equilibrium (%)
NC(=O)COC(=O)NCBr	NC(O)=COC(=O)NCBr	25.6	25.4	<1
NC(=O)COC(=O)NCBr	N=C(O)COC(=O)NCBr	12.3	12.2	<1
NC(=O)COC(=O)NCBr	N=C(O)COC(O)=NCBr	30.7	31.5	<1
NC(=O)COC(=O)NCBr	NC(O)=COC(O)=NCBr	42.6	43.1	<1